## Calculated vibrations (gas phase, harmonic)

### COC(=O)N[C@@]1(N(C)[C@@H](C(N)=O)S(=O)(=O)CO)CC[C@@H](C=O)C1, C12H21N3O7S

Frequencies (harmonic, cm-1): 30, 41, 50, 74, 78, 89, 98, 109, 119, 126, 141, 149, 159, 168, 190, 194, 205, 214, 232, 245, 264, 287, 299, 318, 330, 344, 358, 368, 383, 404, 432, 443, 459, 505, 523, 533, 564, 572, 594, 616, 623, 667, 702, 723, 750, 763, 807, 813, 832, 840, 865, 901, 923, 939, 958, 963, 980, 987, 1032, 1049, 1061, 1096, 1126, 1127, 1135, 1152, 1156, 1160, 1174, 1184, 1190, 1212, 1218, 1228, 1232, 1241, 1275, 1285, 1312, 1318, 1325, 1340, 1347, 1354, 1364, 1370, 1385, 1401, 1419, 1435, 1461, 1470, 1474, 1491, 1498, 1500, 1507, 1512, 1513, 1540, 1559, 1636, 1757, 1762, 1767, 2940, 3042, 3053, 3058, 3065, 3065, 3070, 3087, 3096, 3113, 3121, 3130, 3144, 3148, 3149, 3163, 3180, 3538, 3569, 3697, 3714
Zero-point energy: 223.9 kcal/mol
Entropy at 298.15 K (vibrations below 60 cm^-1 counted as 60): 679.1 J/(mol K)
Rotational constants (GHz): 0.354, 0.208, 0.155

### COC(=O)N[C@@]1(N(C)[C@H](C(N)=O)S(=O)(=O)CO)CC[C@H](C=O)C1, C12H21N3O7S

Frequencies (harmonic, cm-1): 19, 20, 31, 40, 53, 67, 77, 93, 101, 131, 136, 146, 155, 165, 173, 187, 203, 225, 232, 241, 254, 285, 301, 307, 317, 336, 357, 361, 383, 392, 403, 446, 464, 468, 504, 515, 527, 565, 608, 626, 666, 674, 685, 717, 745, 758, 780, 798, 819, 838, 879, 918, 939, 945, 957, 969, 989, 1009, 1020, 1057, 1088, 1115, 1126, 1136, 1142, 1145, 1151, 1162, 1170, 1189, 1198, 1210, 1224, 1229, 1243, 1246, 1277, 1292, 1298, 1318, 1326, 1332, 1340, 1349, 1368, 1370, 1375, 1414, 1418, 1449, 1467, 1473, 1481, 1487, 1496, 1498, 1499, 1511, 1518, 1524, 1552, 1633, 1743, 1765, 1783, 2884, 3022, 3031, 3053, 3061, 3068, 3081, 3084, 3095, 3096, 3111, 3114, 3140, 3142, 3145, 3152, 3184, 3507, 3639, 3693, 3694
Zero-point energy: 223.3 kcal/mol
Entropy at 298.15 K (vibrations below 60 cm^-1 counted as 60): 694.7 J/(mol K)
Rotational constants (GHz): 0.358, 0.171, 0.144

### COC(=O)N[C@@]12CCS[C@@H](NN)[C@@H]1C[C@@H]2NC(=O)c1ccncn1, C14H20N6O3S

Frequencies (harmonic, cm-1): 21, 26, 43, 50, 58, 62, 85, 99, 125, 130, 150, 158, 166, 169, 200, 216, 238, 245, 260, 301, 302, 342, 368, 370, 373, 420, 422, 440, 467, 476, 483, 504, 542, 592, 609, 665, 671, 673, 689, 718, 726, 731, 739, 772, 797, 818, 823, 860, 888, 894, 902, 958, 962, 966, 978, 986, 1010, 1024, 1029, 1053, 1067, 1080, 1090, 1108, 1125, 1135, 1146, 1153, 1180, 1182, 1190, 1193, 1210, 1212, 1221, 1228, 1246, 1254, 1262, 1280, 1297, 1306, 1310, 1318, 1323, 1339, 1352, 1370, 1389, 1420, 1422, 1472, 1476, 1485, 1497, 1498, 1506, 1510, 1514, 1538, 1555, 1602, 1632, 1674, 1739, 1773, 3028, 3039, 3045, 3060, 3062, 3067, 3096, 3110, 3116, 3150, 3170, 3181, 3183, 3195, 3230, 3412, 3505, 3555, 3559, 3620
Zero-point energy: 224.6 kcal/mol
Entropy at 298.15 K (vibrations below 60 cm^-1 counted as 60): 663.7 J/(mol K)
Rotational constants (GHz): 0.328, 0.130, 0.106

### COC(=O)N[C@@]12CCS[C@@H](NN)[C@H]1C[C@@H]2NC(=O)c1ccncn1, C14H20N6O3S

Frequencies (harmonic, cm-1): 23, 25, 42, 46, 66, 73, 86, 96, 111, 132, 139, 161, 168, 183, 202, 207, 231, 249, 269, 295, 304, 308, 342, 366, 371, 403, 414, 442, 450, 474, 492, 521, 565, 582, 631, 655, 672, 679, 713, 719, 722, 743, 762, 797, 810, 818, 848, 861, 869, 888, 912, 955, 969, 975, 986, 987, 1001, 1010, 1025, 1036, 1059, 1073, 1081, 1092, 1112, 1135, 1153, 1158, 1169, 1182, 1185, 1189, 1204, 1211, 1218, 1224, 1232, 1247, 1260, 1276, 1306, 1313, 1316, 1322, 1324, 1339, 1368, 1378, 1386, 1413, 1421, 1473, 1474, 1480, 1488, 1495, 1496, 1498, 1512, 1547, 1557, 1602, 1634, 1673, 1746, 1772, 2994, 3042, 3060, 3064, 3069, 3100, 3106, 3112, 3123, 3144, 3173, 3174, 3185, 3195, 3233, 3460, 3479, 3509, 3580, 3593
Zero-point energy: 224.5 kcal/mol
Entropy at 298.15 K (vibrations below 60 cm^-1 counted as 60): 663.3 J/(mol K)
Rotational constants (GHz): 0.336, 0.123, 0.111

### COC(=O)N[C@@H]1CC[C@@H]1C=O, C7H11NO3

Frequencies (harmonic, cm-1): 20, 70, 98, 114, 126, 160, 187, 205, 285, 333, 361, 373, 477, 578, 656, 717, 765, 792, 796, 832, 896, 937, 955, 972, 987, 1043, 1088, 1116, 1138, 1190, 1192, 1223, 1231, 1236, 1255, 1262, 1280, 1293, 1379, 1384, 1424, 1477, 1489, 1496, 1506, 1513, 1566, 1763, 1784, 2931, 3064, 3076, 3080, 3085, 3115, 3134, 3146, 3150, 3174, 3642
Zero-point energy: 113.8 kcal/mol
Entropy at 298.15 K (vibrations below 60 cm^-1 counted as 60): 441.9 J/(mol K)
Rotational constants (GHz): 2.290, 0.615, 0.534

### COC(=O)N[C@@H]1CC[C@H]1C=O, C7H11NO3

Frequencies (harmonic, cm-1): 40, 70, 89, 102, 129, 156, 177, 184, 262, 320, 376, 395, 450, 495, 645, 685, 746, 795, 799, 826, 899, 941, 944, 964, 1022, 1071, 1087, 1121, 1141, 1190, 1206, 1218, 1228, 1248, 1253, 1266, 1278, 1288, 1355, 1415, 1441, 1474, 1488, 1497, 1511, 1513, 1565, 1767, 1780, 2924, 3065, 3072, 3086, 3092, 3104, 3142, 3146, 3158, 3176, 3666
Zero-point energy: 113.7 kcal/mol
Entropy at 298.15 K (vibrations below 60 cm^-1 counted as 60): 446.7 J/(mol K)
Rotational constants (GHz): 2.041, 0.638, 0.562